# Computed electron affinities of radicals (gas phase, 298.15 K, machine-learned potential, ±0.5 kcal/mol)

radical: anion; electron affinity (kcal/mol)
N#Cc1nsnc1N[NH]: N#Cc1nsnc1N[NH-]; 34.8
N#Cc1nsnc1[N]N: N#Cc1nsnc1[N-]N; 50.4
N#Cc1nnncc1[NH]: N#Cc1nnncc1[NH-]; 85.7